A distorted molecule: calculated positions (Å), displacements from the relaxed shape (Å), forces (eV/Å, ±0.009) and work on the way back, half of force times distance (eV); atoms in the order of the SMILES, hydrogens last

## COC[C@H]1O[C@H]1B(O)O

atom x y z dx dy dz Fx Fy Fz work
C1 1.268 2.360 0.026 -0.062 0.026 0.018 2.612 -1.469 -0.525 0.105
O2 0.389 2.070 1.070 0.041 -0.015 0.074 -1.254 -0.740 -0.935 0.055
C3 -0.176 0.753 0.956 -0.052 -0.006 -0.008 1.923 -0.584 0.997 0.052
C4 -0.922 0.404 -0.283 0.037 -0.066 -0.034 -3.588 3.443 -0.034 0.179
O5 -0.240 0.042 -1.431 0.053 0.007 0.003 -0.549 -0.623 -0.708 0.018
C6 -1.199 -0.933 -0.836 -0.023 -0.034 -0.085 3.800 0.706 2.780 0.174
B7 -0.440 -2.082 -0.113 -0.009 0.063 0.038 -0.138 -2.753 -0.718 0.100
O8 0.921 -2.249 -0.339 0.010 0.024 -0.023 -2.241 -2.093 2.524 0.065
O9 -1.206 -3.142 0.486 -0.063 -0.054 -0.029 3.158 0.836 -0.090 0.121
H10 0.910 2.283 -1.019 -0.013 0.044 -0.019 -0.454 -0.056 0.683 0.005
H11 1.618 3.367 0.189 -0.063 0.016 0.027 0.184 0.179 0.046 0.004
H12 2.210 1.614 0.062 0.040 -0.028 -0.051 -1.790 1.522 0.010 0.057
H13 0.688 0.034 1.015 -0.022 -0.016 -0.006 -0.596 0.366 0.253 -0.003
H14 -0.797 0.673 1.849 -0.053 0.035 -0.004 -0.070 -0.258 -0.252 0.002
H15 -1.830 1.201 -0.420 -0.090 0.002 0.019 2.153 -1.744 -0.092 0.100
H16 -2.085 -1.154 -1.268 0.031 -0.101 0.003 -2.603 -0.034 -1.756 0.041
H17 1.259 -1.607 -0.895 0.016 -0.071 -0.055 0.948 2.157 -1.659 0.023
H18 -0.521 -3.816 0.790 0.068 -0.007 -0.032 -1.495 1.143 -0.524 0.046

Sum of the work: 1.144 eV. Energy above the relaxed shape: 1.184 eV